Electron affinities of radicals, computed (isolated molecules, 298.15 K, from a machine-learned potential, ±0.6 kcal/mol):

| radical | anion | electron affinity (kcal/mol) |
| --- | --- | --- |
| COC(=O)[CH]CC(=O)c1ccc([N+](=O)[O-])cc1 | COC(=O)[CH-]CC(=O)c1ccc([N+](=O)[O-])cc1 | 58.5 |
| COC(=O)C[CH]C(=O)c1ccc([N+](=O)[O-])cc1 | COC(=O)C[CH-]C(=O)c1ccc([N+](=O)[O-])cc1 | 61.1 |